**Computed conformers (isolated molecules, atoms numbered as in the SMILES, hydrogens last, ±0.4 kJ/mol)**

CB(C)Cc1ccc([N+](=O)[O-])cc1:

conformer: shape | energy above the lowest (kJ/mol)
- 1: C1-B2-C4-C5 0°; B2-C4-C5-C6 -89°; C7-C8-N9-O10 0° | 0.00
- 2: C1-B2-C4-C5 92°; B2-C4-C5-C6 -89°; C7-C8-N9-O10 -1° | 2.25
- 3: C1-B2-C4-C5 84°; B2-C4-C5-C6 87°; C7-C8-N9-O10 179° | 2.33
- 4: C1-B2-C4-C5 -180°; B2-C4-C5-C6 -89°; C7-C8-N9-O10 -180° | 2.77

CB(C)Cc1ccco1:

- 1: C1-B2-C4-C5 -176°; B2-C4-C5-C6 -110° | 0.00
- 2: C1-B2-C4-C5 -167°; B2-C4-C5-C6 -107° | 0.43
- 3: C1-B2-C4-C5 20°; B2-C4-C5-C6 -111° | 0.72
- 4: C1-B2-C4-C5 -99°; B2-C4-C5-C6 84° | 4.41

COc1ccc(CB(C)C)cc1:

- 1: C1-O2-C3-C4 180°; C5-C6-C7-B8 -86°; C6-C7-B8-C9 -92° | 0.00
- 2: C1-O2-C3-C4 1°; C5-C6-C7-B8 -90°; C6-C7-B8-C9 -87° | 0.05
- 3: C1-O2-C3-C4 0°; C5-C6-C7-B8 -87°; C6-C7-B8-C9 -177° | 0.12
- 4: C1-O2-C3-C4 -178°; C5-C6-C7-B8 -88°; C6-C7-B8-C9 -87° | 0.15
- 5: C1-O2-C3-C4 1°; C5-C6-C7-B8 -89°; C6-C7-B8-C9 0° | 3.36